# Calculated conformers (gas phase, atoms numbered as in the SMILES, hydrogens last, ±0.1 kcal/mol)

## O=C(N[C@H]1CCS[C@H]([C@H](S)c2nncs2)C1)C1CCC1

conformer,shape,ΔE (kcal/mol)
1,O1-C2-N3-C4 -2°; C2-N3-C4-C5 160°; S7-C8-C9-S10 179°; C8-C9-S10-H29 70°; C8-C9-C11-N12 -121°; N3 on C4 equatorial; C9 on C8 axial,0.00
2,O1-C2-N3-C4 -13°; C2-N3-C4-C5 168°; S7-C8-C9-S10 -66°; C8-C9-S10-H29 -60°; C8-C9-C11-N12 -41°; N3 on C4 axial; C9 on C8 equatorial,2.39
3,O1-C2-N3-C4 -6°; C2-N3-C4-C5 75°; S7-C8-C9-S10 72°; C8-C9-S10-H29 -43°; C8-C9-C11-N12 -78°; N3 on C4 axial; C9 on C8 equatorial,2.67
4,O1-C2-N3-C4 -4°; C2-N3-C4-C5 159°; S7-C8-C9-S10 -178°; C8-C9-S10-H29 -74°; C8-C9-C11-N12 57°; N3 on C4 axial; C9 on C8 equatorial,3.48
5,O1-C2-N3-C4 -3°; C2-N3-C4-C5 153°; S7-C8-C9-S10 167°; C8-C9-S10-H29 -69°; C8-C9-C11-N12 -115°; N3 on C4 equatorial; C9 on C8 axial,3.59

## O=C(N[C@H]1CCS[C@H]([C@@H](S)c2nncs2)C1)C1CCC1

conformer,shape,ΔE (kcal/mol)
1,O1-C2-N3-C4 -1°; C2-N3-C4-C5 165°; S7-C8-C9-S10 159°; C8-C9-S10-H29 67°; C8-C9-C11-N12 69°; N3 on C4 equatorial; C9 on C8 axial,0.00
2,O1-C2-N3-C4 -3°; C2-N3-C4-C5 156°; S7-C8-C9-S10 -65°; C8-C9-S10-H29 -84°; C8-C9-C11-N12 34°; N3 on C4 equatorial; C9 on C8 axial,1.19
3,O1-C2-N3-C4 -13°; C2-N3-C4-C5 172°; S7-C8-C9-S10 49°; C8-C9-S10-H29 66°; C8-C9-C11-N12 -38°,1.48
4,O1-C2-N3-C4 -6°; C2-N3-C4-C5 161°; S7-C8-C9-S10 62°; C8-C9-S10-H29 -57°; C8-C9-C11-N12 110°,1.71
5,O1-C2-N3-C4 2°; C2-N3-C4-C5 78°; S7-C8-C9-S10 -55°; C8-C9-S10-H29 63°; C8-C9-C11-N12 111°; N3 on C4 equatorial; C9 on C8 axial,2.06

## O=C(N[C@H]1CCS[C@@H]([C@H](S)c2nncs2)C1)C1CCC1

conformer,shape,ΔE (kcal/mol)
1,O1-C2-N3-C4 -3°; C2-N3-C4-C5 155°; S7-C8-C9-S10 65°; C8-C9-S10-H29 -48°; C8-C9-C11-N12 -55°; N3 on C4 equatorial; C9 on C8 equatorial,0.00
2,O1-C2-N3-C4 -7°; C2-N3-C4-C5 160°; S7-C8-C9-S10 -67°; C8-C9-S10-H29 44°; C8-C9-C11-N12 -108°; N3 on C4 equatorial; C9 on C8 equatorial,0.45
3,O1-C2-N3-C4 4°; C2-N3-C4-C5 75°; S7-C8-C9-S10 -62°; C8-C9-S10-H29 64°; C8-C9-C11-N12 36°; N3 on C4 equatorial; C9 on C8 equatorial,1.55
4,O1-C2-N3-C4 -4°; C2-N3-C4-C5 163°; S7-C8-C9-S10 -165°; C8-C9-S10-H29 -59°; C8-C9-C11-N12 -102°; N3 on C4 equatorial; C9 on C8 equatorial,1.98
5,O1-C2-N3-C4 -5°; C2-N3-C4-C5 155°; S7-C8-C9-S10 -176°; C8-C9-S10-H29 46°; C8-C9-C11-N12 -104°; N3 on C4 equatorial; C9 on C8 equatorial,2.06